# Calculated isomers (isolated molecules, 298.15 K, ±1.1 kJ/mol)

## C11H17N5O2S

isomer: enthalpy above the lowest of these (kJ/mol)
NC(=O)[C@H]1SCC[C@]2([C@H](N)c3ncn[nH]3)COC[C@H]12: 0
NC(=O)[C@H]1SCC[C@]2([C@@H](N)c3ncn[nH]3)COC[C@H]12: 14
NC(=O)[C@H]1SCC[C@]2([C@H](N)c3ncn[nH]3)COC[C@@H]12: 28
NC(=O)[C@H]1SCC[C@]2([C@@H](N)c3ncn[nH]3)COC[C@@H]12: 42

## C9H20N2O3S

CN(C)[C@H]1C[C@@H](CO)N[C@@H](S(C)(=O)=O)C1: 0
CN(C)[C@H]1C[C@@H](CO)N[C@H](S(C)(=O)=O)C1: 5
CN(C)[C@H]1C[C@H](CO)N[C@@H](S(C)(=O)=O)C1: 10